Computed proton affinities (gas phase, 298.15 K, ±0.5 kcal/mol)

C#CC1CC(SC)CO1

ion formed	atom	proton affinity (kcal/mol)
C#CC1CC([SH+]C)CO1	S	202.2
C#CC1CC(SC)C[OH+]1	O	199.4

C1CC2NCOC2CN1

ion formed	atom	proton affinity (kcal/mol)
C1CC2NCOC2C[NH2+]1	N	229.6
C1CC2[NH2+]COC2CN1	N	225.4